Relaxed molecules, calculated positions (Å). Atoms in the order of the SMILES, hydrogens last

**CC(C)N[C@H](C(=O)O)c1ccc(Cl)cc1**

Bonds of each atom but hydrogen, with their lengths:
C1: C2 1.517, H16 1.089, H17 1.091, H18 1.089
C2: C1 1.517, C3 1.519, N4 1.462, H19 1.102
C3: C2 1.519, H20 1.090, H21 1.090, H22 1.091
N4: C2 1.462, C5 1.446, H23 1.012
C5: N4 1.446, C6 1.521, C9 1.520, H24 1.100
C6: C5 1.521, O7 1.203, O8 1.343
O7: C6 1.203
O8: C6 1.343, H25 0.965
C9: C5 1.520, C10 1.392, C15 1.392
C10: C9 1.392, C11 1.390, H26 1.082
C11: C10 1.390, C12 1.389, H27 1.080
C12: C11 1.389, Cl13 1.732, C14 1.388
Cl13: C12 1.732
C14: C12 1.388, C15 1.389, H28 1.080
C15: C9 1.392, C14 1.389, H29 1.082

Double bond: C6=O7
Aromatic bonds: C9:C10, C9:C15, C10:C11, C11:C12, C12:C14, C14:C15

Angles: C1–C2–C3 111°, C1–C2–N4 108°, C3–C2–N4 111°, C2–N4–C5 115°, N4–C5–C6 109°, N4–C5–C9 113°, C6–C5–C9 110°, C5–C6–O7 125°, C5–C6–O8 112°, O7–C6–O8 123°, C5–C9–C10 121°, C5–C9–C15 120°, C10–C9–C15 119°, C9–C10–C11 121°, C10–C11–C12 119°, C11–C12–Cl13 119°, C11–C12–C14 121°, Cl13–C12–C14 119°, C12–C14–C15 119°, C9–C15–C14 121°

atom	x (Å)	y (Å)	z (Å)
C1	1.012	3.407	-0.081
C2	0.352	2.151	-0.619
C3	1.347	1.303	-1.392
N4	-0.199	1.404	0.510
C5	-1.068	0.308	0.142
C6	-2.244	0.267	1.106
O7	-2.400	1.013	2.037
O8	-3.118	-0.701	0.787
C9	-0.364	-1.039	0.138
C10	-0.718	-2.024	-0.779
C11	-0.085	-3.261	-0.774
C12	0.906	-3.506	0.168
Cl13	1.706	-5.042	0.180
C14	1.270	-2.539	1.095
C15	0.632	-1.305	1.073
H16	1.824	3.141	0.594
H17	0.298	4.024	0.466
H18	1.419	4.003	-0.896
H19	-0.455	2.447	-1.309
H20	0.885	0.405	-1.803
H21	1.764	1.876	-2.220
H22	2.160	0.991	-0.735
H23	-0.706	2.021	1.132
H24	-1.514	0.454	-0.853
H25	-3.823	-0.662	1.445
H26	-1.492	-1.826	-1.508
H27	-0.350	-4.025	-1.490
H28	2.045	-2.751	1.816
H29	0.916	-0.528	1.770

**O=C(O)CCSCC1CCC1**

Bonds of each atom but hydrogen, with their lengths:
O1: C2 1.203
C2: O1 1.203, O3 1.346, C4 1.506
O3: C2 1.346, H12 0.965
C4: C2 1.506, C5 1.519, H13 1.094, H14 1.088
C5: C4 1.519, S6 1.813, H15 1.087, H16 1.088
S6: C5 1.813, C7 1.810
C7: S6 1.810, C8 1.510, H17 1.092, H18 1.092
C8: C7 1.510, C9 1.543, C11 1.549, H19 1.090
C9: C8 1.543, C10 1.545, H20 1.091, H21 1.087
C10: C9 1.545, C11 1.545, H22 1.088, H23 1.087
C11: C8 1.549, C10 1.545, H24 1.088, H25 1.090

Double bond: O1=C2

Angles: O1–C2–O3 123°, O1–C2–C4 125°, O3–C2–C4 112°, C2–C4–C5 111°, C4–C5–S6 110°, C5–S6–C7 101°, S6–C7–C8 114°, C7–C8–C9 119°, C7–C8–C11 118°, C9–C8–C11 88°, C8–C9–C10 88°, C9–C10–C11 88°, C8–C11–C10 88°

atom	x (Å)	y (Å)	z (Å)
O1	-0.650	2.012	0.941
C2	0.313	2.177	1.643
O3	0.220	2.374	2.971
C4	1.739	2.237	1.161
C5	1.964	1.308	-0.019
S6	1.933	-0.417	0.539
C7	1.053	-1.199	-0.836
C8	-0.424	-0.888	-0.867
C9	-1.312	-1.403	0.285
C10	-2.410	-1.700	-0.761
C11	-1.314	-1.688	-1.850
H12	-0.721	2.354	3.184
H13	1.926	3.273	0.864
H14	2.409	2.012	1.988
H15	1.171	1.451	-0.749
H16	2.921	1.522	-0.491
H17	1.207	-2.270	-0.691
H18	1.543	-0.922	-1.772
H19	-0.594	0.181	-0.998
H20	-0.903	-2.323	0.705
H21	-1.539	-0.707	1.088
H22	-3.083	-0.852	-0.873
H23	-2.995	-2.608	-0.642
H24	-1.546	-1.239	-2.814
H25	-0.907	-2.687	-2.009